## Geometry and vibrations (calculated, gas phase, Å, at the energy minimum)

### CS[C@@H]1CCC=C1C(=O)O, C7H10O2S

Vibrational wavenumbers, cm⁻¹: 58, 81, 120, 140, 182, 213, 223, 263, 326, 428, 456, 514, 599, 648, 680, 720, 746, 776, 836, 882, 904, 932, 971, 979, 989, 1046, 1049, 1097, 1170, 1192, 1245, 1256, 1271, 1310, 1329, 1350, 1355, 1420, 1475, 1481, 1496, 1505, 1673, 1800, 3038, 3040, 3063, 3087, 3097, 3122, 3125, 3143, 3215, 3777
Zero-point energy: 424 kJ/mol
Entropy at 298.15 K (vibrations below 60 cm^-1 counted as 60): 419.2 J/(mol K)
Rotational constants (GHz): 1.529, 0.983, 0.767

20
CS[C@@H]1CCC=C1C(=O)O
H -0.831 -1.386 -2.113
H -2.311 0.094 -0.919
H 3.171 0.138 2.432
O 1.098 -0.658 2.871
C 1.401 -0.038 1.883
C 0.459 0.336 0.817
S -0.811 -2.031 0.222
C -0.131 -1.873 -1.437
H -0.784 2.458 -1.169
C 0.674 1.232 -0.154
H -2.237 1.353 0.305
H -1.395 -0.335 1.696
H 0.814 -1.333 -1.423
C -1.638 0.644 -0.265
H -0.348 0.991 -2.019
C -0.905 -0.284 0.725
H 1.605 1.761 -0.298
H 0.048 -2.886 -1.789
C -0.535 1.407 -1.026
O 2.656 0.411 1.662

### CC(=O)C[Si@@](C)(C#Cc1ncco1)C[C@@H](C)c1ncncn1, C15H18N4O2Si

Vibrational wavenumbers, cm⁻¹: 17, 21, 31, 41, 43, 64, 72, 76, 97, 115, 125, 139, 148, 154, 159, 176, 199, 213, 222, 248, 272, 293, 339, 342, 373, 378, 394, 454, 462, 511, 534, 568, 571, 594, 619, 659, 699, 703, 729, 730, 752, 771, 779, 794, 811, 823, 840, 859, 872, 878, 930, 941, 960, 969, 976, 1006, 1018, 1028, 1040, 1082, 1099, 1111, 1138, 1139, 1149, 1161, 1166, 1180, 1184, 1236, 1263, 1266, 1268, 1297, 1320, 1360, 1385, 1386, 1395, 1408, 1425, 1438, 1448, 1459, 1462, 1473, 1474, 1484, 1499, 1513, 1535, 1579, 1588, 1610, 1753, 2233, 3014, 3035, 3039, 3040, 3042, 3061, 3077, 3109, 3111, 3116, 3119, 3131, 3132, 3163, 3186, 3191, 3277, 3308
Zero-point energy: 818 kJ/mol
Entropy at 298.15 K (vibrations below 60 cm^-1 counted as 60): 675.9 J/(mol K)
Rotational constants (GHz): 0.322, 0.235, 0.169

40
CC(=O)C[Si@@](C)(C#Cc1ncco1)C[C@@H](C)c1ncncn1
H 1.666 1.088 -3.457
N -1.911 3.140 -0.823
N -3.167 -0.140 -0.253
H -0.974 -4.542 0.162
C 1.115 -1.960 1.211
C 0.436 0.941 0.666
N -1.886 -1.593 1.116
H -3.565 -0.569 1.725
H -4.117 4.059 1.442
C -0.480 1.732 0.545
C 2.356 -0.423 -1.140
C -1.086 -1.797 0.064
O -2.394 2.900 1.343
H 3.964 -0.476 1.786
C 2.802 0.916 -1.664
C -3.061 3.852 -0.524
N -1.268 -1.251 -1.143
C 3.164 0.266 1.758
H 1.538 -0.833 -1.735
C -2.898 -0.763 0.894
H -3.591 4.414 -1.270
C -2.315 -0.433 -1.233
H 0.579 -2.799 -0.708
C -1.569 2.604 0.308
Si 1.792 -0.303 0.651
H 3.206 -1.108 -1.159
C -3.347 3.700 0.788
C -0.281 -4.031 0.830
H 2.806 0.424 2.775
C 1.831 1.659 -2.542
H 3.587 1.198 1.385
H 0.866 1.751 -2.041
H 2.223 2.642 -2.783
C 0.121 -2.668 0.273
H 1.973 -2.621 1.366
H -0.762 -3.912 1.800
H -2.483 0.046 -2.189
O 3.887 1.375 -1.368
H 0.644 -1.831 2.191
H 0.602 -4.656 0.952

### Nc1ccc(/C=C/F)cc1, C8H8FN

Vibrational wavenumbers, cm⁻¹: 43, 114, 131, 220, 277, 338, 352, 390, 414, 437, 522, 576, 625, 653, 732, 813, 823, 828, 850, 876, 932, 956, 969, 1033, 1088, 1131, 1148, 1200, 1232, 1303, 1312, 1328, 1346, 1359, 1469, 1560, 1627, 1657, 1675, 1714, 3171, 3172, 3178, 3187, 3192, 3224, 3569, 3672
Zero-point energy: 373 kJ/mol
Entropy at 298.15 K (vibrations below 60 cm^-1 counted as 60): 391.1 J/(mol K)
Rotational constants (GHz): 4.983, 0.593, 0.532

18
Nc1ccc(/C=C/F)cc1
C -0.270 -0.196 -1.018
C 0.376 -1.379 -0.700
N 1.404 -2.846 0.937
C -0.067 0.528 1.251
C -0.494 0.791 -0.052
C -1.148 2.068 -0.348
C -1.271 2.595 -1.562
H 1.871 -3.302 0.172
F -1.899 3.770 -1.744
H -1.542 2.635 0.485
C 0.813 -1.626 0.605
H -0.902 2.180 -2.487
H 1.988 -2.814 1.755
H 0.893 -0.835 2.599
C 0.575 -0.657 1.579
H 0.528 -2.131 -1.463
H -0.619 -0.049 -2.031
H -0.235 1.268 2.022

### Nc1ccc(/C=C\F)cc1, C8H8FN

Vibrational wavenumbers, cm⁻¹: 40, 123, 155, 274, 279, 286, 397, 415, 441, 471, 557, 616, 647, 706, 731, 768, 816, 828, 848, 857, 922, 957, 978, 1033, 1046, 1094, 1150, 1204, 1227, 1266, 1313, 1338, 1363, 1425, 1470, 1559, 1625, 1656, 1674, 1713, 3169, 3174, 3177, 3186, 3234, 3235, 3570, 3673
Zero-point energy: 375 kJ/mol
Entropy at 298.15 K (vibrations below 60 cm^-1 counted as 60): 385.8 J/(mol K)
Rotational constants (GHz): 3.761, 0.727, 0.610

18
Nc1ccc(/C=C\F)cc1
H -2.862 -1.113 -2.357
H 3.175 0.726 2.944
H 1.142 -0.507 2.792
F 3.083 1.516 1.090
H -0.811 -1.340 1.814
C 2.562 0.739 2.058
N -2.298 -0.279 -2.359
C 1.419 0.070 1.919
H -2.429 -1.533 -0.018
C -1.353 -0.221 -1.335
C -0.638 -0.795 0.895
C -1.553 -0.910 -0.139
H -0.051 1.130 -2.378
H -1.931 -0.087 -3.276
C 0.695 0.694 -0.423
H 1.561 1.322 -0.553
C -0.217 0.583 -1.459
C 0.505 0.005 0.782

### N#Cc1nc(CN)co1, C5H5N3O

Vibrational wavenumbers, cm⁻¹: 70, 110, 144, 199, 253, 343, 412, 469, 551, 560, 654, 711, 750, 798, 892, 908, 978, 1010, 1115, 1139, 1162, 1227, 1308, 1345, 1382, 1400, 1491, 1572, 1624, 1672, 2301, 3062, 3109, 3300, 3502, 3586
Zero-point energy: 270 kJ/mol
Entropy at 298.15 K (vibrations below 60 cm^-1 counted as 60): 373.0 J/(mol K)
Rotational constants (GHz): 4.308, 0.976, 0.829

14
N#Cc1nc(CN)co1
C -1.718 -0.245 0.137
H -1.237 -1.389 1.746
C 0.221 0.391 -1.457
N -1.784 -1.485 0.900
H -1.367 -2.240 0.371
H -2.316 -0.353 -0.767
H -2.178 0.542 0.733
H -0.135 0.341 -2.468
N 0.636 0.402 0.729
C 2.976 1.057 0.567
C 1.688 0.726 0.053
C -0.336 0.181 -0.240
O 1.529 0.746 -1.286
N 4.021 1.325 0.983

### CSc1nncn1CSc1cccc2c1CNCN2, C12H15N5S2

Vibrational wavenumbers, cm⁻¹: 25, 45, 58, 72, 80, 105, 118, 150, 181, 183, 218, 229, 244, 265, 278, 353, 386, 405, 415, 428, 433, 470, 499, 510, 526, 596, 645, 656, 690, 694, 716, 734, 737, 743, 794, 803, 830, 863, 890, 897, 916, 950, 961, 980, 993, 1006, 1019, 1022, 1050, 1090, 1134, 1143, 1158, 1174, 1209, 1219, 1223, 1230, 1249, 1291, 1302, 1323, 1357, 1362, 1370, 1377, 1404, 1420, 1454, 1465, 1466, 1478, 1486, 1488, 1500, 1505, 1515, 1524, 1542, 1617, 1636, 3025, 3040, 3061, 3075, 3116, 3125, 3139, 3161, 3171, 3172, 3187, 3202, 3264, 3484, 3617
Zero-point energy: 708 kJ/mol
Entropy at 298.15 K (vibrations below 60 cm^-1 counted as 60): 561.8 J/(mol K)
Rotational constants (GHz): 0.483, 0.317, 0.255

34
CSc1nncn1CSc1cccc2c1CNCN2
H 3.325 -1.507 0.825
H -3.545 1.346 0.404
C 0.547 -1.174 -1.529
H -0.712 -0.149 3.643
N 2.079 0.153 0.622
S 1.525 -2.268 -0.527
H 0.162 -0.950 4.977
H -1.946 -1.904 0.169
H 2.115 1.511 -1.047
C -3.028 0.484 -0.011
C -0.773 0.776 -2.985
C 1.768 1.306 -0.048
H 1.999 -1.175 -3.111
H 3.348 -0.692 -0.751
C 0.411 0.242 -3.465
N -2.011 0.034 0.903
H -0.484 -1.393 0.981
C -1.329 0.317 -1.786
C -1.261 -1.061 0.297
C 1.077 -0.745 -2.746
H -1.374 0.793 1.129
H -3.749 -0.329 -0.120
C -0.663 -0.672 -1.037
N -2.530 0.849 -1.341
S 1.458 -0.963 3.028
H 0.582 0.719 4.504
C 0.243 -0.249 4.151
H -1.291 1.544 -3.544
H -2.666 1.811 -1.601
N 0.774 1.417 1.871
C 1.416 0.276 1.811
N 1.007 2.079 0.670
C 2.713 -1.018 0.069
H 0.815 0.592 -4.405